# Computed vibrations (isolated molecules, harmonic)

## CC(=O)NC[C@@H](F)Cc1ccccc1, C11H14FNO

Frequencies (harmonic, cm-1): 31, 39, 40, 75, 83, 97, 112, 212, 254, 289, 327, 352, 388, 413, 431, 485, 511, 592, 616, 629, 634, 677, 716, 761, 836, 856, 862, 868, 942, 962, 988, 996, 1012, 1013, 1020, 1052, 1060, 1087, 1093, 1121, 1166, 1173, 1194, 1206, 1232, 1272, 1301, 1316, 1332, 1369, 1380, 1394, 1409, 1414, 1480, 1485, 1489, 1495, 1496, 1536, 1567, 1632, 1655, 1743, 3055, 3060, 3060, 3073, 3109, 3134, 3145, 3152, 3164, 3179, 3186, 3196, 3206, 3659
Zero-point energy: 146.7 kcal/mol
Entropy at 298.15 K (vibrations below 60 cm^-1 counted as 60): 494.6 J/(mol K)
Rotational constants (GHz): 1.099, 0.424, 0.330

## CC(=O)NC[C@@H](F)P(C)C, C6H13FNOP

Frequencies (harmonic, cm-1): 28, 39, 54, 68, 77, 158, 188, 197, 208, 246, 258, 290, 316, 413, 448, 467, 474, 622, 645, 691, 731, 774, 830, 843, 890, 914, 929, 975, 1008, 1058, 1070, 1088, 1148, 1247, 1278, 1312, 1316, 1330, 1357, 1405, 1411, 1463, 1467, 1474, 1480, 1481, 1486, 1495, 1553, 1747, 3037, 3039, 3059, 3063, 3075, 3126, 3129, 3132, 3132, 3135, 3146, 3148, 3662
Zero-point energy: 119.1 kcal/mol
Entropy at 298.15 K (vibrations below 60 cm^-1 counted as 60): 481.1 J/(mol K)
Rotational constants (GHz): 2.470, 0.511, 0.503

## CC(=O)NC[C@@H](F)c1ccc(Cl)cc1, C10H11ClFNO

Frequencies (harmonic, cm-1): 26, 35, 44, 52, 65, 89, 165, 185, 256, 284, 304, 335, 378, 413, 433, 445, 491, 511, 536, 629, 638, 647, 712, 736, 833, 839, 847, 883, 941, 970, 988, 1008, 1036, 1059, 1090, 1097, 1119, 1127, 1149, 1196, 1234, 1274, 1296, 1309, 1324, 1342, 1386, 1406, 1415, 1439, 1461, 1478, 1496, 1533, 1551, 1623, 1651, 1744, 3059, 3072, 3086, 3137, 3138, 3160, 3174, 3204, 3214, 3218, 3666
Zero-point energy: 122.5 kcal/mol
Entropy at 298.15 K (vibrations below 60 cm^-1 counted as 60): 502.6 J/(mol K)
Rotational constants (GHz): 1.854, 0.226, 0.208

## CC(=O)NC[C@@H](N)F, C4H9FN2O

Frequencies (harmonic, cm-1): 20, 50, 88, 97, 248, 274, 336, 371, 463, 476, 506, 535, 636, 644, 833, 881, 975, 990, 1010, 1037, 1060, 1149, 1197, 1216, 1273, 1327, 1339, 1394, 1408, 1464, 1480, 1496, 1510, 1557, 1674, 1752, 3033, 3058, 3103, 3139, 3148, 3157, 3524, 3618, 3654
Zero-point energy: 88.9 kcal/mol
Entropy at 298.15 K (vibrations below 60 cm^-1 counted as 60): 399.4 J/(mol K)
Rotational constants (GHz): 4.547, 0.973, 0.841

## CC(=O)O[C@@H](F)CC1CC1, C7H11FO2

Frequencies (harmonic, cm-1): 44, 51, 76, 89, 119, 161, 203, 298, 326, 395, 456, 500, 549, 616, 668, 782, 814, 839, 864, 929, 944, 987, 1023, 1049, 1060, 1073, 1078, 1093, 1145, 1156, 1191, 1205, 1228, 1257, 1284, 1314, 1401, 1405, 1426, 1441, 1474, 1480, 1486, 1487, 1521, 1826, 3052, 3067, 3100, 3126, 3142, 3143, 3149, 3175, 3184, 3230, 3243
Zero-point energy: 109.3 kcal/mol
Entropy at 298.15 K (vibrations below 60 cm^-1 counted as 60): 434.2 J/(mol K)
Rotational constants (GHz): 2.173, 0.738, 0.647

## CC(=O)OC[C@@H](F)C(C)=O, C6H9FO3

Frequencies (harmonic, cm-1): 37, 48, 56, 74, 122, 163, 178, 216, 252, 325, 409, 462, 496, 527, 604, 637, 685, 785, 908, 938, 977, 998, 1033, 1073, 1076, 1108, 1143, 1255, 1274, 1281, 1349, 1359, 1397, 1401, 1421, 1470, 1478, 1481, 1488, 1497, 1786, 1810, 3054, 3067, 3078, 3089, 3127, 3141, 3142, 3173, 3184
Zero-point energy: 93.1 kcal/mol
Entropy at 298.15 K (vibrations below 60 cm^-1 counted as 60): 446.1 J/(mol K)
Rotational constants (GHz): 2.102, 0.771, 0.737